Vibrations (computed, gas phase, harmonic)

CC[C@@H](C(=O)NCBr)C(F)(F)F, C6H9BrF3NO:

Frequencies (harmonic, cm-1): 30, 40, 61, 77, 94, 125, 170, 198, 252, 282, 297, 338, 373, 388, 453, 523, 539, 570, 610, 682, 692, 764, 790, 841, 896, 948, 998, 1047, 1088, 1127, 1158, 1167, 1222, 1256, 1264, 1282, 1287, 1318, 1350, 1366, 1406, 1433, 1475, 1500, 1510, 1514, 1559, 1770, 3046, 3053, 3094, 3106, 3127, 3130, 3138, 3221, 3639
Zero-point energy: 98.2 kcal/mol
Entropy at 298.15 K (vibrations below 60 cm^-1 counted as 60): 486.6 J/(mol K)
Rotational constants (GHz): 1.229, 0.324, 0.301

CC[C@@H](C(=O)NCC(C)C)C(C)C, C11H23NO:

Frequencies (harmonic, cm-1): 15, 48, 60, 73, 94, 96, 152, 173, 190, 223, 231, 241, 251, 256, 273, 302, 338, 360, 372, 384, 410, 429, 473, 486, 617, 684, 754, 800, 805, 853, 877, 918, 929, 933, 965, 971, 981, 983, 1002, 1042, 1055, 1097, 1124, 1133, 1159, 1180, 1191, 1206, 1215, 1234, 1275, 1299, 1312, 1352, 1356, 1366, 1374, 1375, 1396, 1403, 1407, 1412, 1418, 1422, 1429, 1477, 1487, 1488, 1492, 1500, 1503, 1505, 1510, 1511, 1513, 1516, 1521, 1555, 1738, 2990, 3022, 3022, 3025, 3025, 3031, 3040, 3045, 3046, 3050, 3091, 3094, 3097, 3101, 3109, 3109, 3111, 3114, 3118, 3121, 3126, 3127, 3659
Zero-point energy: 207.0 kcal/mol
Entropy at 298.15 K (vibrations below 60 cm^-1 counted as 60): 537.2 J/(mol K)
Rotational constants (GHz): 1.108, 0.474, 0.391

CC[C@@H](C(=O)NCC(F)(F)F)C(=O)OC, C8H12F3NO3:

Frequencies (harmonic, cm-1): 23, 31, 49, 53, 55, 87, 132, 149, 163, 172, 226, 247, 260, 265, 279, 347, 370, 385, 416, 464, 537, 557, 627, 670, 684, 719, 764, 789, 813, 853, 876, 925, 945, 1015, 1031, 1066, 1117, 1129, 1162, 1185, 1201, 1207, 1212, 1240, 1273, 1284, 1312, 1315, 1339, 1370, 1407, 1424, 1431, 1478, 1481, 1496, 1498, 1506, 1508, 1511, 1586, 1750, 1770, 3040, 3052, 3070, 3082, 3095, 3115, 3122, 3126, 3152, 3154, 3188, 3564
Zero-point energy: 131.5 kcal/mol
Entropy at 298.15 K (vibrations below 60 cm^-1 counted as 60): 541.2 J/(mol K)
Rotational constants (GHz): 0.970, 0.321, 0.274